**Geometry (computed, isolated molecules, Å, at the energy minimum)**

NC(=O)[C@@H](F)S[C@]1(C(N)=O)CCO[C@H]([N+](=O)[O-])C1, C8H12FN3O5S

Rotational constants (GHz): 0.656, 0.242, 0.210

30
NC(=O)[C@@H](F)S[C@]1(C(N)=O)CCO[C@H]([N+](=O)[O-])C1 C8H12FN3O5S
N 1.592 1.218 -1.520
C 1.210 1.077 1.691
H 1.896 2.110 3.928
H 0.297 -1.546 0.729
O -2.320 -1.784 -1.335
H 1.796 0.371 1.102
N -1.596 -3.389 0.192
H 2.392 1.128 -2.122
C -2.030 -0.652 -2.148
O 1.069 -0.930 -1.971
H 2.842 3.467 3.382
H -1.400 1.398 -1.908
H -1.256 -0.902 -2.877
C -1.184 -2.222 -0.671
C -1.610 0.527 -1.286
O 2.513 2.913 0.936
O -2.761 -3.511 0.507
H -2.436 0.775 -0.616
S -0.271 1.527 0.788
O -0.673 -4.108 0.550
C -0.376 0.177 -0.431
H -2.954 -0.425 -2.672
N 2.267 2.670 3.183
F 0.913 0.472 2.902
H -0.427 -2.614 -1.346
C -0.617 -1.166 0.275
H -1.356 -0.999 1.061
H 1.563 1.992 -0.874
C 0.849 0.104 -1.358
C 2.068 2.323 1.903

CC(C)(C)CC(=N)c1ccc(F)cc1, C12H16FN

Rotational constants (GHz): 1.457, 0.360, 0.323

30
CC(C)(C)CC(=N)c1ccc(F)cc1 C12H16FN
C 0.106 2.368 1.481
C -0.638 -2.636 -1.991
C 0.681 1.745 0.211
H 1.352 3.647 -0.578
H 0.910 -1.239 -1.573
C -2.128 -3.154 -0.154
H 0.883 2.508 2.236
C 1.349 0.388 0.530
H -0.320 3.346 1.256
H -0.351 -2.791 -3.020
H -1.701 -2.144 1.691
H 2.184 2.253 -1.270
C -1.416 -2.286 0.659
C 0.061 -1.763 -1.162
H -0.852 2.571 -1.061
H -0.054 1.156 -1.749
H -0.681 1.749 1.911
C -0.314 -1.576 0.169
C 1.764 2.664 -0.351
H 2.131 0.565 1.273
H 1.850 0.031 -0.370
H 0.760 -0.122 2.866
F -2.406 -4.151 -2.262
C 0.420 -0.664 1.088
H -2.983 -3.702 0.212
N 0.207 -0.799 2.344
C -1.722 -3.312 -1.469
C -0.432 1.593 -0.824
H 2.577 2.795 0.365
H -1.239 0.960 -0.458

COC(=O)CC#CC(F)F, C6H6F2O2

Rotational constants (GHz): 4.666, 0.409, 0.405

16
COC(=O)CC#CC(F)F C6H6F2O2
C 0.728 0.851 0.762
O -1.339 -0.187 -2.034
F 1.624 1.481 3.977
C -1.988 -1.369 -2.521
H -2.714 -1.724 -1.795
C -0.670 -0.358 -0.886
H -0.814 1.701 -0.384
C -0.027 0.952 -0.476
C 1.358 0.789 1.785
O -0.601 -1.396 -0.289
H 2.045 -0.378 3.422
C 2.102 0.635 3.030
H 0.617 1.282 -1.291
H -1.255 -2.149 -2.706
F 3.410 0.942 2.844
H -2.476 -1.072 -3.441

Cc1cc(CN)no1, C5H8N2O

Rotational constants (GHz): 5.344, 1.293, 1.095

16
Cc1cc(CN)no1 C5H8N2O
H -0.154 3.458 1.052
O 1.177 1.519 -0.310
C 0.613 -0.537 0.001
C -0.714 2.860 0.335
C 0.744 -2.023 0.032
C -0.084 1.529 0.161
H 1.701 -2.286 -0.424
H -1.731 2.741 0.695
N 1.612 0.197 -0.416
C -0.504 0.260 0.377
H -0.371 -3.643 -0.522
H 0.772 -2.351 1.072
H -0.735 3.399 -0.610
H -0.441 -2.414 -1.583
H -1.460 -0.074 0.734
N -0.426 -2.636 -0.596

C=C[C@@H](O)CC(=O)CCC(=O)O, C8H12O4

Rotational constants (GHz): 2.468, 0.382, 0.365

24
C=C[C@@H](O)CC(=O)CCC(=O)O C8H12O4
H 0.269 1.082 1.137
H -0.969 5.144 -0.650
C -0.847 4.129 -0.998
C 0.936 -3.093 0.993
C -0.180 -0.517 -0.163
H -1.477 3.804 -1.816
O 0.483 -0.892 -1.110
H -0.499 -3.207 -0.555
O 1.615 1.678 -1.079
H 0.686 3.645 0.357
H -2.002 -1.406 0.426
H 2.348 -4.310 1.004
C 0.231 1.884 -0.865
O 1.540 -2.288 1.652
H 1.707 0.757 -1.346
H -0.856 -1.196 1.737
O 1.455 -4.281 0.636
C -0.472 -2.923 0.494
C 0.045 3.308 -0.449
H -0.328 1.706 -1.791
C -0.946 -1.499 0.694
H -1.103 -3.627 1.038
C -0.297 0.939 0.211
H -1.341 1.162 0.442

CC(=O)O[C@@H]1C=C1P(C)C, C7H11O2P

Rotational constants (GHz): 2.095, 0.691, 0.591

21
CC(=O)O[C@@H]1C=C1P(C)C C7H11O2P
O -0.156 -0.405 2.107
H -1.063 -1.723 0.774
H -1.145 0.735 4.200
O -1.732 0.870 1.130
C -0.986 1.401 3.355
C -0.126 -1.197 0.907
H 2.824 -0.415 -2.324
C 0.688 -0.719 -0.238
H 1.978 -2.384 0.688
H 1.883 0.349 -3.604
H -0.002 1.851 3.470
H -1.071 -0.623 -2.549
C -1.026 0.620 2.076
H -1.746 2.173 3.332
P 0.783 0.573 -1.462
C 1.175 -1.701 0.482
C -0.889 0.390 -2.190
H -0.989 1.088 -3.020
C 1.817 -0.280 -2.717
H -1.620 0.645 -1.426
H 1.405 -1.249 -2.993